Geometry of N#CC/C=C\C=N\S, C5H6N2S (calculated, isolated molecules, Å, at the energy minimum)

Rotational constants (GHz): 5.076, 0.564, 0.529

14
N#CC/C=C\C=N\S
N -3.36 -0.16 2.10
C -2.67 0.09 1.20
C -1.80 0.39 0.07
C -1.01 -0.83 -0.35
C 0.32 -0.90 -0.46
C 1.27 0.16 -0.19
N 2.52 -0.06 -0.37
S 3.57 1.22 -0.03
H -1.16 1.22 0.33
H -2.43 0.72 -0.76
H -1.60 -1.71 -0.57
H 0.77 -1.84 -0.78
H 0.90 1.13 0.15
H 4.68 0.56 -0.34